# Geometry, calculated (gas phase, Å, at the energy minimum)

23
C9H14
H -2.761 -2.546 -1.189
H 1.220 3.031 1.078
H 2.038 -1.018 2.454
H -2.928 -0.943 -0.341
H -1.015 0.780 -0.507
C -2.487 -1.504 -1.152
C -2.246 -0.789 -2.446
H 2.840 1.352 1.966
H 1.187 0.126 3.493
C 1.878 0.972 1.646
C 0.927 1.993 1.087
C 1.632 1.049 0.153
H -2.355 -1.345 -3.364
H 2.454 1.482 -0.405
C 0.916 -0.027 -0.569
H -0.447 -1.945 -1.883
H 1.527 -0.857 -0.913
C -1.080 -1.133 -1.553
H -2.524 0.252 -2.507
C -0.392 -0.050 -0.832
H 0.395 -0.525 2.058
C 1.346 -0.176 2.458
H -0.125 1.820 1.270

Structure: C[C@@H]1C[C@@H]1/C=C/C1CC1

27
C7H15N3SSi
H -0.483 0.899 -2.801
C 2.960 -1.875 -0.111
C 0.742 -1.083 -0.730
C -0.033 3.078 2.057
H 3.464 -1.016 -0.552
N 1.174 2.718 2.424
H 1.230 -2.214 0.893
C -1.264 1.393 -2.223
H -1.983 1.805 -2.930
H -2.403 -0.403 -1.789
H 0.512 -1.911 -1.418
H -0.809 2.227 -1.690
Si -0.778 -0.287 0.029
H -2.483 -0.980 1.667
C -1.650 -1.477 1.169
N -0.786 2.235 1.293
H -0.980 -1.851 1.945
C -0.094 1.132 1.056
N 1.645 -1.463 0.357
H -2.739 0.934 -0.709
C -1.935 0.424 -1.246
H 3.557 -2.222 0.730
S 1.449 1.217 1.803
H -0.430 4.037 2.354
H -2.047 -2.331 0.618
H 1.247 -0.319 -1.329
H 2.917 -2.669 -0.868

Structure: CC[Si@@](C)(CNC)c1ncns1

19
C5H10O4
C -1.586 1.747 -0.309
H 1.569 -1.404 -0.335
C 1.553 1.212 1.281
C -0.358 -2.138 -0.774
H 2.103 0.321 1.592
O -0.491 -3.297 -0.100
O 1.228 1.167 -0.098
O -0.881 -1.944 -1.839
H 0.658 1.315 1.895
H -1.763 1.665 -1.384
O -1.001 0.556 0.188
C 0.541 -1.174 -0.050
H 2.188 2.082 1.417
C 0.215 0.256 -0.433
H -0.948 2.610 -0.115
H -2.534 1.870 0.205
H 0.116 0.343 -1.516
H -1.049 -3.864 -0.646
H 0.440 -1.324 1.022

Structure: COC(CC(=O)O)OC

18
C5H8F2N2S
C 0.360 0.020 -0.578
C 0.247 1.437 -0.168
F 2.367 -0.665 1.511
H 1.765 0.361 -2.014
C 1.045 -0.535 1.826
N 0.156 2.542 0.166
N 1.602 -0.288 -1.255
C -2.370 0.457 -1.099
H 2.383 -0.254 -0.613
S -0.925 -0.327 -1.833
C 0.178 -0.888 0.642
H 0.397 -1.908 0.330
H 0.897 0.476 2.203
H -2.642 -0.003 -0.152
F 0.792 -1.407 2.832
H -2.218 1.526 -0.972
H -0.855 -0.839 0.981
H -3.178 0.293 -1.807

Structure: CS[C@@](N)(C#N)CC(F)F